**Geometry (calculated, gas phase, Å, at the energy minimum)**

25
C8H14BrNS
H -3.2008 -1.5678 -0.9893
H -2.9011 -0.1813 0.9220
C 2.4306 0.3181 -0.3090
C -0.7652 0.0118 0.7601
H 0.3297 -1.5562 1.6646
H 1.1699 0.0223 -1.9031
C 1.7763 -0.1041 1.0091
S -1.4894 -0.0913 -1.8124
H 2.9769 -0.5279 -0.7273
C 0.4779 -0.8826 0.8183
H 0.5416 -1.5116 -0.0743
H -1.5918 -2.2886 -0.8422
H 2.4977 -0.7032 1.5675
H 3.1699 1.0960 -0.1041
C -2.0454 -0.8188 0.7061
H -2.0253 -1.6255 1.4393
C 0.4492 1.6485 -0.9360
Br -2.0993 2.4091 -0.0385
H 1.5733 0.7754 1.6254
H 0.1616 2.3018 -1.7610
C -2.1682 -1.3749 -0.7113
N 1.5309 0.7878 -1.3517
C -0.8281 0.9221 -0.4745
H -0.7610 0.6443 1.6498
H 0.7899 2.2968 -0.1275

Structure: Br[C@@]12CNCCC[C@@H]1CCS2

25
C8H14BrNS
H 0.3032 2.1105 -0.9104
H -1.8831 -1.8864 -0.2627
C 2.0112 0.9201 0.8457
C -0.2134 -0.5670 -0.4914
H -1.6505 -0.5262 -2.9826
H 2.2669 0.8882 -0.2166
C 1.6418 -0.4690 1.3669
N 0.9978 1.9512 1.0291
H 1.2513 -2.0221 -0.0805
H -3.1235 -1.0662 -2.1597
S -2.2768 0.9748 -1.2106
H 0.6470 1.9306 1.9780
H -0.7493 2.7906 0.3218
H 2.9095 1.2513 1.3686
C -0.9593 0.6808 -0.0074
H 0.4066 -0.2008 -1.3194
C -2.1284 -0.6544 -2.0132
H -0.8217 -2.3356 -1.6027
Br -1.7511 0.3438 1.7902
H 2.5619 -1.0406 1.5040
H 1.2157 -0.3352 2.3630
C 0.6776 -1.3025 0.5078
C -1.2729 -1.4930 -1.0779
C -0.0961 1.9479 0.0945
H 0.0356 -1.8907 1.1651

Structure: Br[C@@]12CNCCC[C@H]1CCS2

38
C12H19BrN6
N 0.7674 2.7666 1.5710
H -0.0748 -0.2695 -1.6674
N 1.4305 -4.6234 -2.1379
H 0.9521 4.7996 1.8901
H 2.3890 -4.8526 -2.3353
H -1.0078 3.4711 3.5737
H -1.7988 -2.0918 -1.9493
C -1.6659 4.2813 1.8272
H -1.4249 5.1804 1.2535
C 1.8600 -2.1820 -1.6932
C 0.9941 -3.3937 -1.6998
C 1.5707 -1.1884 -0.5833
H 0.1447 3.6633 -0.1815
Br 3.7546 -2.7106 -1.5294
H -2.2550 3.1965 0.0356
H 0.6250 1.8983 2.0732
H -2.6704 4.4148 2.2254
N -0.7199 -4.8606 -1.7089
C 0.1700 -0.5786 -0.6452
H -1.7930 -0.8406 0.1360
N -0.7207 4.2030 2.9345
H 1.8426 -1.6828 -2.6611
N 0.2208 0.6228 0.2035
C -0.9329 -1.4739 -0.0898
H -2.2072 -3.1234 -0.6003
H -1.9425 2.1720 1.4435
N -0.1506 1.6423 -0.3910
C -0.3491 -3.5577 -1.4485
H 1.7191 -1.6686 0.3847
H -0.5976 -1.9123 0.8525
C -0.1610 2.8357 0.4649
H 2.2978 -0.3797 -0.6624
C 0.6208 3.9203 2.4480
C 0.3713 -5.4656 -2.1098
H 1.2856 3.7921 3.2990
H 0.4534 -6.5050 -2.3761
C -1.3890 -2.5630 -1.0508
C -1.6085 3.0637 0.9046

Structure: Br[C@@H]1C[C@H](/N=N/[C@H]2CCNCN2)CCc2nc[nH]c21